Calculated positions (Å), relaxed molecules. Atoms in the order of the SMILES, hydrogens last

{"atoms": ["C", "C", "C", "C", "C", "O", "O", "O", "C", "C", "C", "O", "H", "H", "H", "H", "H", "H", "H", "H", "H", "H"],
 "positions": [[-1.145, 0.764, -1.737], [0.063, 0.572, -1.215], [0.336, -0.382, -0.092], [1.017, -1.649, -0.582], [0.057, -2.537, -1.324], [-1.139, -2.537, -1.191], [0.701, -3.381, -2.151], [1.265, 0.188, 0.844], [0.805, 1.136, 1.67], [-0.433, 1.646, 1.767], [-0.667, 2.664, 2.783], [-1.734, 3.206, 2.979], [-2.013, 0.25, -1.343], [-1.293, 1.426, -2.577], [0.933, 1.077, -1.618], [-0.587, -0.645, 0.426], [1.387, -2.213, 0.275], [1.872, -1.419, -1.215], [0.022, -3.939, -2.554], [1.594, 1.482, 2.327], [-1.258, 1.363, 1.132], [0.217, 2.928, 3.393]]}

Bonds of each atom but hydrogen, with their lengths:
C1: C2 1.330, H13 1.083, H14 1.080
C2: C1 1.330, C3 1.499, H15 1.084
C3: C2 1.499, C4 1.520, O8 1.437, H16 1.091
C4: C3 1.520, C5 1.504, H17 1.091, H18 1.088
C5: C4 1.504, O6 1.203, O7 1.346
O6: C5 1.203
O7: C5 1.346, H19 0.967
O8: C3 1.437, C9 1.339
C9: O8 1.339, C10 1.342, H20 1.083
C10: C9 1.342, C11 1.457, H21 1.079
C11: C10 1.457, O12 1.213, H22 1.106
O12: C11 1.213

Double bonds: C1=C2, C5=O6, C9=C10, C11=O12

SMILES: C=C[C@@H](CC(=O)O)O/C=C/C=O

---

{"atoms": ["C", "C", "N", "C", "C", "N", "H", "H", "H", "H", "H", "H"],
 "positions": [[0.431, -0.549, -1.162], [-0.611, -0.097, -0.182], [-1.848, 0.071, -0.416], [-0.147, 0.154, 1.24], [1.017, 1.038, 1.296], [1.943, 1.73, 1.308], [0.92, -1.456, -0.803], [1.206, 0.211, -1.266], [-0.012, -0.744, -2.134], [-2.059, -0.153, -1.388], [0.128, -0.794, 1.706], [-0.969, 0.589, 1.803]]}

Bonds of each atom but hydrogen, with their lengths:
C1: C2 1.500, H7 1.091, H8 1.090, H9 1.086
C2: C1 1.500, N3 1.270, C4 1.517
N3: C2 1.270, H10 1.020
C4: C2 1.517, C5 1.463, H11 1.092, H12 1.087
C5: C4 1.463, N6 1.156
N6: C5 1.156

Double bond: C2=N3
Triple bond: C5#N6

SMILES: CC(=N)CC#N

---

{"atoms": ["C", "C", "C", "C", "N", "C", "O", "C", "C", "O", "H", "H", "H", "H", "H", "H", "H", "H", "H", "H", "H"],
 "positions": [[0.15, -1.775, -2.173], [0.407, -0.476, -1.972], [1.134, 0.359, -2.982], [-0.019, 0.209, -0.733], [0.229, 1.455, -0.605], [-0.751, -0.613, 0.309], [-1.074, 0.165, 1.457], [-0.162, 0.139, 2.462], [-0.619, 0.987, 3.609], [0.859, -0.491, 2.413], [-0.37, -2.386, -1.449], [0.463, -2.263, -3.085], [1.4, -0.242, -3.848], [0.518, 1.198, -3.299], [2.037, 0.784, -2.546], [-0.137, 1.792, 0.285], [-0.143, -1.466, 0.605], [-1.701, -0.961, -0.091], [-1.574, 0.617, 3.978], [-0.77, 2.011, 3.272], [0.124, 0.957, 4.396]]}

Bonds of each atom but hydrogen, with their lengths:
C1: C2 1.339, H11 1.081, H12 1.081
C2: C1 1.339, C3 1.499, C4 1.478
C3: C2 1.499, H13 1.087, H14 1.088, H15 1.089
C4: C2 1.478, N5 1.277, C6 1.516
N5: C4 1.277, H16 1.020
C6: C4 1.516, O7 1.424, H17 1.089, H18 1.088
O7: C6 1.424, C8 1.357
C8: O7 1.357, C9 1.498, O10 1.201
C9: C8 1.498, H19 1.089, H20 1.089, H21 1.083
O10: C8 1.201

Double bonds: C1=C2, C4=N5, C8=O10

SMILES: C=C(C)C(=N)COC(C)=O

---

{"atoms": ["C", "O", "C", "C", "C", "C", "C", "C", "O", "C", "C", "C", "N", "C", "S", "C", "O", "H", "H", "H", "H", "H", "H", "H", "H", "H", "H", "H", "H", "H", "H", "H", "H", "H"],
 "positions": [[1.328, -1.193, 3.619], [1.082, -1.661, 2.294], [1.156, -0.738, 1.32], [0.873, -1.352, -0.028], [-0.478, -0.951, -0.572], [-0.627, -0.602, -1.908], [-1.869, -0.246, -2.437], [-2.984, -0.233, -1.609], [-4.24, 0.103, -2.01], [-4.401, 0.454, -3.37], [-2.851, -0.58, -0.262], [-1.614, -0.933, 0.244], [1.398, 0.477, 1.617], [1.49, 1.425, 0.549], [3.198, 1.591, -0.08], [3.976, 1.964, 1.493], [3.649, 0.227, -0.456], [1.227, -2.065, 4.255], [0.607, -0.426, 3.894], [2.329, -0.776, 3.693], [0.928, -2.433, 0.093], [1.665, -1.054, -0.712], [0.239, -0.605, -2.557], [-1.942, 0.019, -3.48], [-4.135, -0.377, -4.026], [-3.798, 1.326, -3.627], [-5.452, 0.692, -3.496], [-3.73, -0.564, 0.366], [-1.524, -1.2, 1.29], [0.899, 1.186, -0.338], [1.208, 2.419, 0.899], [3.6, 2.916, 1.863], [3.755, 1.158, 2.187], [5.043, 2.03, 1.297]]}

Bonds of each atom but hydrogen, with their lengths:
C1: O2 1.427, H18 1.084, H19 1.088, H20 1.087
O2: C1 1.427, C3 1.344
C3: O2 1.344, C4 1.508, N13 1.274
C4: C3 1.508, C5 1.511, H21 1.089, H22 1.088
C5: C4 1.511, C6 1.389, C12 1.399
C6: C5 1.389, C7 1.396, H23 1.082
C7: C6 1.396, C8 1.389, H24 1.079
C8: C7 1.389, O9 1.361, C11 1.397
O9: C8 1.361, C10 1.414
C10: O9 1.414, H25 1.092, H26 1.091, H27 1.085
C11: C8 1.397, C12 1.382, H28 1.080
C12: C5 1.399, C11 1.382, H29 1.083
N13: C3 1.274, C14 1.431
C14: N13 1.431, S15 1.828, H30 1.092, H31 1.091
S15: C14 1.828, C16 1.794, O17 1.485
C16: S15 1.794, H32 1.088, H33 1.086, H34 1.087
O17: S15 1.485

Double bonds: C3=N13, S15=O17
Aromatic bonds: C5:C6, C5:C12, C6:C7, C7:C8, C8:C11, C11:C12

SMILES: CO/C(Cc1ccc(OC)cc1)=N/C[S@@](C)=O